**Computed reaction enthalpies from bond strengths (isolated molecules, 298.15 K, bond dissociation enthalpies in kJ/mol, ±2 kJ/mol)**

CCC1CCCC(CC)C1 + hydrogen chloride, Cl → CCC1CCCC(C(C)Cl)C1 + hydrogen, [H][H]; broken C-H in CCC1CCCC(CC)C1 412.7, Cl-H in hydrogen chloride, Cl 431.1; formed C-Cl in CCC1CCCC(C(C)Cl)C1 356.6, H-H in hydrogen, [H][H] 435.4; ΔH 843.8 - 792.0 = 51.8 kJ/mol

CC(C)(C)CC#CCc1ccccc1 + chlorine, ClCl → ClC#CCc1ccccc1 + CC(C)(C)CCl; broken C-C in CC(C)(C)CC#CCc1ccccc1 530.2, Cl-Cl in chlorine, ClCl 242.0; formed C-Cl in ClC#CCc1ccccc1 457.8, C-Cl in CC(C)(C)CCl 360.1; ΔH 772.2 - 817.9 = -45.7 kJ/mol